Relaxed molecules, calculated positions (Å). Atoms in the order of the SMILES, hydrogens last

# C#CC[C@H]1CC[C@@H](N(C)C)C1

C7 [C@@H]: H20, N8, C11 clockwise seen from C6

atom x y z
C1 -2.66 -3.07 1.85
C2 -1.93 -2.17 2.18
C3 -1.04 -1.07 2.53
C4 -0.85 -0.08 1.39
C5 0.05 1.10 1.75
C6 0.59 1.64 0.41
C7 0.20 0.59 -0.65
N8 1.26 0.37 -1.63
C9 1.50 1.58 -2.39
C10 0.92 -0.71 -2.54
C11 -0.16 -0.66 0.16
H12 -3.31 -3.87 1.58
H13 -0.07 -1.46 2.83
H14 -1.45 -0.55 3.40
H15 -1.83 0.30 1.09
H16 0.88 0.74 2.37
H17 -0.47 1.86 2.33
H18 0.18 2.62 0.17
H19 1.68 1.73 0.44
H20 -0.71 0.93 -1.18
H21 0.61 1.90 -2.95
H22 1.80 2.39 -1.73
H23 2.31 1.41 -3.10
H24 0.83 -1.65 -2.01
H25 1.71 -0.81 -3.28
H26 -0.03 -0.52 -3.08
H27 -0.79 -1.36 -0.38
H28 0.76 -1.17 0.46

# NC/C(O)=C/c1ccc(C(F)(F)F)cc1

C3=C5 Z: O4 and C6 on the same side

atom x y z
N1 3.18 -3.20 -0.78
C2 2.85 -2.31 0.33
C3 1.80 -1.34 -0.13
O4 1.95 -0.95 -1.41
C5 0.84 -0.86 0.69
C6 -0.20 0.13 0.40
C7 -1.09 0.46 1.43
C8 -2.10 1.39 1.24
C9 -2.24 2.01 0.00
C10 -3.36 2.99 -0.19
F11 -4.56 2.38 -0.20
F12 -3.40 3.89 0.80
F13 -3.25 3.66 -1.34
C14 -1.37 1.69 -1.03
C15 -0.36 0.76 -0.84
H16 4.08 -3.64 -0.64
H17 2.49 -3.94 -0.87
H18 3.75 -1.75 0.58
H19 2.51 -2.82 1.24
H20 2.57 -1.60 -1.79
H21 0.85 -1.26 1.69
H22 -0.98 -0.02 2.40
H23 -2.77 1.63 2.05
H24 -1.48 2.17 -1.99
H25 0.31 0.53 -1.65